**Bond dissociation enthalpies, calculated (isolated molecules, 298.15 K, ±1.9 kJ/mol)**

CC#CC1OC1C#N:

| bond | radicals formed | bond dissociation enthalpy (kJ/mol) |
| --- | --- | --- |
| C-C | [C]#CC + N#CC1[CH]O1 | 539.5 |
| C-C | methyl radical, [CH3] + [C]#CC1OC1C#N | 535.0 |
| C-C | CC#CC1[CH]O1 + [C]#N | 504.4 |
| C-H | CC#CC1O[C]1C#N + hydrogen atom, [H] | 418.2 |
| C-H | CC#C[C]1OC1C#N + hydrogen atom, [H] | 410.4 |
| C-H | [CH2]C#CC1OC1C#N + hydrogen atom, [H] | 381.9 |

CCCC=NCBr:

| bond | radicals formed | bond dissociation enthalpy (kJ/mol) |
| --- | --- | --- |
| C-H | [CH2]CCC=NCBr + hydrogen atom, [H] | 424.0 |
| C-H | C[CH]CC=NCBr + hydrogen atom, [H] | 412.6 |
| C-H | CCC[C]=NCBr + hydrogen atom, [H] | 407.9 |
| C-C | [CH2]CC + [CH]=NCBr | 385.3 |
| C-C | methyl radical, [CH3] + [CH2]CC=NCBr | 375.5 |
| C-H | CCCC=N[CH]Br + hydrogen atom, [H] | 365.4 |
| C-H | CC[CH]C=NCBr + hydrogen atom, [H] | 363.3 |
| C-C | ethyl radical, [CH2]C + [CH2]C=NCBr | 324.5 |
| C-N | CCCC=[N] + [CH2]Br | 308.8 |
| C-Br | [CH2]N=CCCC + bromine atom, [Br] | 244.7 |

OCC1CCN(O)C1:

| bond | radicals formed | bond dissociation enthalpy (kJ/mol) |
| --- | --- | --- |
| O-H | [O]CC1CCN(O)C1 + hydrogen atom, [H] | 442.4 |
| C-H | OCC1[CH]CN(O)C1 + hydrogen atom, [H] | 411.8 |
| C-H | OC[C]1CCN(O)C1 + hydrogen atom, [H] | 408.8 |
| C-O | hydroxyl radical, [OH] + [CH2]C1CCN(O)C1 | 400.4 |
| C-H | OCC1[CH]N(O)CC1 + hydrogen atom, [H] | 397.6 |
| C-H | OCC1C[CH]N(O)C1 + hydrogen atom, [H] | 395.2 |
| C-H | O[CH]C1CCN(O)C1 + hydrogen atom, [H] | 389.9 |
| C-C | [CH2]O + ON1C[CH]CC1 | 360.1 |
| O-H | [O]N1CCC(CO)C1 + hydrogen atom, [H] | 311.7 |
| N-O | OCC1CC[N]C1 + hydroxyl radical, [OH] | 256.8 |

C1COC(C2CO2)=N1:

| bond | radicals formed | bond dissociation enthalpy (kJ/mol) |
| --- | --- | --- |
| C-C | [C]1=NCCO1 + [CH]1CO1 | 469.4 |
| C-H | [CH]1OC1C1=NCCO1 + hydrogen atom, [H] | 435.5 |
| C-H | C1COC([C]2CO2)=N1 + hydrogen atom, [H] | 423.9 |
| C-H | [CH]1CN=C(C2CO2)O1 + hydrogen atom, [H] | 400.0 |
| C-H | [CH]1COC(C2CO2)=N1 + hydrogen atom, [H] | 362.8 |

ON1CC1C(F)F:

| bond | radicals formed | bond dissociation enthalpy (kJ/mol) |
| --- | --- | --- |
| C-F | ON1CC1[CH]F + fluorine atom, [F] | 493.7 |
| C-H | ON1[CH]C1C(F)F + hydrogen atom, [H] | 446.6 |
| C-H | ON1C[C]1C(F)F + hydrogen atom, [H] | 446.5 |
| C-H | ON1CC1[C](F)F + hydrogen atom, [H] | 421.5 |
| C-C | ON1[CH]C1 + F[CH]F | 417.4 |
| O-H | [O]N1CC1C(F)F + hydrogen atom, [H] | 370.1 |
| N-O | hydroxyl radical, [OH] + FC(F)C1C[N]1 | 256.0 |

FC(F)CS:

| bond | radicals formed | bond dissociation enthalpy (kJ/mol) |
| --- | --- | --- |
| C-F | fluorine atom, [F] + F[CH]CS | 501.7 |
| C-H | F[C](F)CS + hydrogen atom, [H] | 423.8 |
| C-H | FC(F)[CH]S + hydrogen atom, [H] | 397.7 |
| C-C | F[CH]F + [CH2]S | 372.4 |
| S-H | FC(F)C[S] + hydrogen atom, [H] | 369.1 |
| C-S | [CH2]C(F)F + sulfanyl radical, [SH] | 319.6 |

CC1OCNCC1O:

| bond | radicals formed | bond dissociation enthalpy (kJ/mol) |
| --- | --- | --- |
| O-H | CC1OCNCC1[O] + hydrogen atom, [H] | 430.4 |
| C-H | [CH2]C1OCNCC1O + hydrogen atom, [H] | 428.6 |
| N-H | CC1OC[N]CC1O + hydrogen atom, [H] | 410.7 |
| C-O | CC1[CH]CNCO1 + hydroxyl radical, [OH] | 405.6 |
| C-H | CC1OCNC[C]1O + hydrogen atom, [H] | 403.0 |
| C-H | CC1O[CH]NCC1O + hydrogen atom, [H] | 399.3 |
| C-H | C[C]1OCNCC1O + hydrogen atom, [H] | 394.2 |
| C-H | CC1OCN[CH]C1O + hydrogen atom, [H] | 393.9 |
| C-C | methyl radical, [CH3] + OC1[CH]OCNC1 | 366.2 |

O=[N+]([O-])C1CCNCC1:

| bond | radicals formed | bond dissociation enthalpy (kJ/mol) |
| --- | --- | --- |
| C-H | O=[N+]([O-])C1[CH]CNCC1 + hydrogen atom, [H] | 422.9 |
| N-H | O=[N+]([O-])C1CC[N]CC1 + hydrogen atom, [H] | 403.4 |
| C-H | O=[N+]([O-])[C]1CCNCC1 + hydrogen atom, [H] | 392.1 |
| C-H | O=[N+]([O-])C1C[CH]NCC1 + hydrogen atom, [H] | 384.6 |
| C-N | O=[N+][O-] + [CH]1CCNCC1 | 262.6 |